Geometry and vibrations (computed, isolated molecules, Å, at the energy minimum)

Cc1noc(C(=O)N[C@@H]2CCSC2)n1, C8H11N3O2S

Harmonic vibrations (cm^-1): 21, 38, 62, 76, 112, 136, 161, 169, 237, 293, 318, 342, 382, 424, 506, 517, 526, 632, 655, 690, 699, 705, 751, 809, 837, 861, 908, 932, 934, 977, 985, 1002, 1043, 1054, 1061, 1073, 1076, 1125, 1182, 1222, 1249, 1253, 1300, 1320, 1341, 1352, 1374, 1402, 1432, 1483, 1488, 1489, 1497, 1513, 1546, 1576, 1614, 1766, 3056, 3062, 3064, 3073, 3096, 3113, 3127, 3137, 3141, 3166, 3603
Zero-point energy: 5.341 eV
Entropy at 298.15 K (vibrations below 60 cm^-1 counted as 60): 486.5 J/(mol K)
Rotational constants (GHz): 1.223, 0.316, 0.281

25
Cc1noc(C(=O)N[C@@H]2CCSC2)n1 C8H11N3O2S
H 3.0226 -1.6247 2.3408
H 2.4314 1.4874 -0.4906
H -4.1568 -2.0712 -0.2955
H 1.0078 2.2491 1.5932
S 1.6496 0.2943 2.8646
N 0.6985 0.4045 -0.2351
C -0.1464 1.2811 -0.8142
C 1.8634 1.5791 1.5897
C -3.1324 -0.5623 -1.3697
C 1.9913 0.8355 0.2627
O -2.4002 1.4101 -1.7153
C -1.4722 0.6629 -1.1346
N -1.8408 -0.5558 -0.8896
H -3.5633 -2.5720 -1.8759
H 2.9104 -1.0602 -0.2874
H 2.7669 2.1534 1.7860
H 0.3254 -0.4979 0.0145
C 2.8602 -0.3770 0.5601
C 2.2754 -1.0508 1.7995
H -4.9814 -1.5113 -1.7635
H 1.4528 -1.7198 1.5469
O 0.1031 2.4423 -1.0672
H 3.8683 -0.0259 0.7780
C -4.0176 -1.7509 -1.3257
N -3.5161 0.5801 -1.8719

Cc1noc(F)n1, C3H3FN2O

Harmonic vibrations (cm^-1): 149, 206, 298, 375, 507, 625, 669, 748, 774, 914, 996, 1045, 1075, 1086, 1361, 1403, 1452, 1486, 1487, 1598, 1680, 3064, 3139, 3167
Zero-point energy: 1.817 eV
Entropy at 298.15 K (vibrations below 60 cm^-1 counted as 60): 319.2 J/(mol K)
Rotational constants (GHz): 7.808, 2.150, 1.704

10
Cc1noc(F)n1 C3H3FN2O
F -1.4193 0.0831 -2.7962
H 1.9503 0.4625 0.9434
N 0.1807 -0.1875 -1.1598
C -0.9962 0.1061 -1.5736
H 1.4550 -1.2161 1.1356
C 0.0207 0.0205 0.1983
N -1.1710 0.4106 0.5589
H 0.7505 0.0348 2.1811
C 1.1096 -0.1856 1.1807
O -1.8803 0.4716 -0.6685

Cc1noc(/N=C/N(CC=O)c2nnon2)n1, C7H7N7O3

Harmonic vibrations (cm^-1): 16, 26, 52, 55, 62, 105, 141, 142, 177, 219, 238, 275, 290, 312, 367, 391, 436, 477, 562, 634, 643, 671, 689, 750, 758, 774, 787, 801, 870, 924, 938, 941, 1005, 1026, 1038, 1052, 1058, 1074, 1080, 1091, 1158, 1284, 1305, 1338, 1369, 1380, 1392, 1404, 1418, 1438, 1455, 1488, 1488, 1513, 1571, 1607, 1648, 1682, 1795, 2965, 3062, 3082, 3135, 3138, 3153, 3164
Zero-point energy: 4.487 eV
Entropy at 298.15 K (vibrations below 60 cm^-1 counted as 60): 524.9 J/(mol K)
Rotational constants (GHz): 0.974, 0.232, 0.199

24
Cc1noc(/N=C/N(CC=O)c2nnon2)n1 C7H7N7O3
H 0.0093 -1.9507 5.3901
C 0.2885 0.2600 -0.3380
O -1.9846 -0.1395 -2.7500
C 0.3034 -1.2972 1.2756
C 0.1234 1.9959 -1.9416
O 0.5004 -2.5791 1.5750
H 0.9808 0.1017 -3.5488
H 0.6073 -0.3124 5.0561
N 0.0748 2.4324 -3.2467
N 0.3652 0.6782 -1.6376
N 0.3799 -0.9867 -0.0618
O -0.2318 4.0544 -1.8889
H -1.0258 -1.4025 -3.9937
N -0.1401 3.6720 -3.2030
H -1.1068 -0.6691 4.8783
C 0.4030 -0.2913 -2.7135
C 0.1165 -1.4471 3.3373
H 0.8891 -1.1902 -2.3392
N 0.3743 -2.6733 2.9705
N -0.0587 2.9612 -1.0885
N 0.0619 -0.5414 2.3056
H 0.1636 1.0462 0.4016
C -0.1057 -1.0772 4.7559
C -0.9880 -0.6445 -3.1946

Cc1noc(NC(=O)C[C@@H](OC(F)(F)F)C(F)F)n1, C8H8F5N3O3

Harmonic vibrations (cm^-1): 18, 28, 32, 54, 60, 78, 88, 103, 145, 147, 176, 208, 213, 235, 305, 347, 364, 372, 405, 428, 451, 496, 515, 528, 573, 626, 634, 654, 664, 680, 682, 753, 761, 802, 867, 905, 911, 958, 998, 1016, 1050, 1074, 1105, 1111, 1121, 1136, 1167, 1194, 1230, 1268, 1275, 1291, 1322, 1331, 1373, 1383, 1405, 1424, 1436, 1449, 1464, 1487, 1487, 1533, 1615, 1661, 1785, 3064, 3082, 3090, 3132, 3137, 3167, 3178, 3601
Zero-point energy: 4.953 eV
Entropy at 298.15 K (vibrations below 60 cm^-1 counted as 60): 578.3 J/(mol K)
Rotational constants (GHz): 0.565, 0.191, 0.170

27
Cc1noc(NC(=O)C[C@@H](OC(F)(F)F)C(F)F)n1 C8H8F5N3O3
C -0.4625 -0.5229 -0.2704
H 3.4633 2.1092 3.7513
C -1.9505 -2.3541 -1.2769
H 2.1827 0.9016 3.9855
C 2.5300 1.7193 3.3575
O 3.6122 0.7596 0.0889
H -0.4963 0.5029 0.0914
C 0.5965 -0.6512 -1.3323
N 1.8635 -0.1565 -1.0359
O 0.4186 -1.1619 -2.4130
C 2.7269 1.2384 1.9696
O -2.2989 -0.0813 -1.7973
H 1.7736 2.5009 3.3736
H -2.5297 -0.8766 0.1061
C 2.3271 0.4153 0.1133
F -3.2554 -2.7143 -1.2880
C -1.8437 -0.9372 -0.7395
F -2.7463 1.6493 -0.4706
F -1.3062 -3.1863 -0.4169
N 1.7115 0.6717 1.2238
H -1.5382 -2.4738 -2.2721
H -0.1689 -1.1257 0.5893
F -4.3354 0.3064 -0.9835
H 2.5349 -0.2743 -1.7796
F -3.4808 1.5775 -2.4977
C -3.2037 0.8428 -1.4406
N 3.8757 1.3215 1.3641

Cc1noc(S(=O)(=O)c2cnnn2CCO)n1, C7H9N5O4S

Harmonic vibrations (cm^-1): 18, 36, 49, 90, 101, 134, 143, 152, 157, 193, 245, 273, 285, 304, 346, 350, 373, 426, 437, 476, 533, 576, 618, 669, 684, 694, 707, 710, 736, 878, 884, 905, 970, 978, 993, 1020, 1050, 1061, 1076, 1118, 1126, 1142, 1172, 1214, 1237, 1277, 1284, 1317, 1340, 1355, 1397, 1402, 1423, 1427, 1444, 1482, 1486, 1488, 1497, 1514, 1519, 1540, 1601, 3022, 3065, 3095, 3113, 3140, 3158, 3169, 3288, 3797
Zero-point energy: 5.082 eV
Entropy at 298.15 K (vibrations below 60 cm^-1 counted as 60): 527.4 J/(mol K)
Rotational constants (GHz): 0.667, 0.322, 0.309

26
Cc1noc(S(=O)(=O)c2cnnn2CCO)n1 C7H9N5O4S
C 2.3118 -2.9763 -1.8243
N 0.5655 -1.6666 -0.5622
C 0.7919 1.3285 1.2789
N -0.1261 1.7027 0.2126
O -1.1695 -2.1575 -1.8435
H 2.9699 -2.1286 -2.0028
C -0.6981 -1.5197 -0.7819
C 0.9267 -2.4971 -1.6064
C -1.7644 1.9402 -1.1893
H 0.4829 3.0542 2.5105
N 0.0140 2.8779 -0.3945
N -0.0633 -2.8227 -2.3937
H 2.3435 -3.6442 -2.6791
H -2.6443 1.8219 -1.7945
O -3.1029 -0.6605 -0.3554
N -0.9708 3.0302 -1.2469
H -1.1157 0.7746 2.9043
O -0.9487 1.7212 2.9496
C -1.2409 1.0812 -0.2475
S -1.7985 -0.4992 0.1787
H 2.6651 -3.4993 -0.9387
C 0.3889 1.9737 2.5975
H 0.8003 0.2438 1.3435
H 1.7791 1.6723 0.9785
H 1.0893 1.6277 3.3636
O -1.4856 -0.7785 1.5428